Computed bond strengths of C=Cc1cscc1C(N)=O (isolated molecules, 298.15 K, ±2 kJ/mol)

bond,radicals formed,bond dissociation enthalpy (kJ/mol)
C-H,C=Cc1[c]scc1C(N)=O + [H],493
C-H,C=Cc1cs[c]c1C(N)=O + [H],489
C-C,[CH]=C + NC(=O)c1[c]csc1,487
C-H,[CH]=Cc1cscc1C(N)=O + [H],464
N-H,C=Cc1cscc1C([NH])=O + [H],461
C-H,C=[C]c1cscc1C(N)=O + [H],426
C-C,C=Cc1[c]csc1 + N[C]=O,425
C-N,C=Cc1cscc1[C]=O + [NH2],408